**Proton affinities (calculated, isolated molecules, 298.15 K, machine-learned potential, ±2 kJ/mol)**

**CCCC(=O)C=CCC(N)=O**

| ion formed | atom | proton affinity (kJ/mol) |
| --- | --- | --- |
| CCCC(=O)C=CCC(N)=[OH+] | O | 935 |

**CCCC(=O)C=CCC1CC1**

| ion formed | atom | proton affinity (kJ/mol) |
| --- | --- | --- |
| CCCC(=[OH+])C=CCC1CC1 | O | 878 |

**CCCC(=O)C=CCC=O**

| ion formed | atom | proton affinity (kJ/mol) |
| --- | --- | --- |
| CCCC(=[OH+])C=CCC=O | O | 884 |

**CCCC(=O)C=CCCN**

| ion formed | atom | proton affinity (kJ/mol) |
| --- | --- | --- |
| CCCC(=O)C=CCC[NH3+] | N | 973 |
| CCCC(=[OH+])C=CCCN | O | 884 |

**CCCC(=O)C=CCN**

| ion formed | atom | proton affinity (kJ/mol) |
| --- | --- | --- |
| CCCC(=O)C=CC[NH3+] | N | 952 |

**CCCC(=O)C=CCN(C)C**

| ion formed | atom | proton affinity (kJ/mol) |
| --- | --- | --- |
| CCCC(=O)C=CC[NH+](C)C | N | 994 |